## Conformers, calculated (gas phase, atoms numbered as in the SMILES, hydrogens last, from a machine-learned potential, ±0.4 kJ/mol)

### O=C(O[C@H](Cl)C(=O)O)c1snnc1S

conformer: shape | ΔE (kJ/mol)
1: O1-C2-O3-C4 4°; C2-O3-C4-Cl5 -171°; O3-C4-C6-O7 14°; C4-C6-O8-H16 -179°; O1-C2-C9-S10 -178° | 0.0
2: O1-C2-O3-C4 4°; C2-O3-C4-Cl5 -170°; O3-C4-C6-O7 14°; C4-C6-O8-H16 -179°; O1-C2-C9-S10 -177° | 2.1
3: O1-C2-O3-C4 1°; C2-O3-C4-Cl5 -175°; O3-C4-C6-O7 -155°; C4-C6-O8-H16 179°; O1-C2-C9-S10 -179° | 3.5
4: O1-C2-O3-C4 4°; C2-O3-C4-Cl5 -171°; O3-C4-C6-O7 14°; C4-C6-O8-H16 -179°; O1-C2-C9-S10 0° | 5.6
5: O1-C2-O3-C4 -2°; C2-O3-C4-Cl5 73°; O3-C4-C6-O7 -29°; C4-C6-O8-H16 176°; O1-C2-C9-S10 179° | 5.9

17
O=C(O[C@H](Cl)C(=O)O)c1snnc1S conformer 1, 0.0 kJ/mol
O -0.419 -0.896 0.879
C 0.069 -0.447 -0.131
O -0.603 0.370 -0.974
C -1.890 0.722 -0.518
Cl -2.694 1.551 -1.843
C -1.782 1.668 0.674
O -0.777 2.232 0.994
O -2.962 1.769 1.290
C 1.420 -0.704 -0.615
S 2.090 -0.018 -2.017
N 3.542 -0.803 -1.805
N 3.556 -1.545 -0.749
C 2.381 -1.518 -0.047
S 2.319 -2.490 1.391
H -2.469 -0.157 -0.254
H -2.850 2.391 2.021
H 1.068 -2.125 1.703

17
O=C(O[C@H](Cl)C(=O)O)c1snnc1S conformer 2, 2.1 kJ/mol
O -0.791 -0.809 0.685
C 0.094 -0.399 -0.021
O -0.096 0.040 -1.288
C -1.449 0.056 -1.679
Cl -1.481 0.377 -3.408
C -2.193 1.170 -0.948
O -1.656 2.058 -0.354
O -3.512 1.003 -1.077
C 1.497 -0.322 0.368
S 2.768 0.306 -0.562
N 3.893 0.001 0.625
N 3.373 -0.541 1.675
C 2.022 -0.738 1.573
S 1.140 -1.451 2.892
H -1.924 -0.902 -1.494
H -3.938 1.738 -0.617
H 2.251 -1.586 3.629

17
O=C(O[C@H](Cl)C(=O)O)c1snnc1S conformer 3, 3.5 kJ/mol
O -0.291 -0.357 -1.275
C 0.126 0.276 -0.335
O -0.685 0.868 0.568
C -2.065 0.669 0.317
Cl -2.930 1.627 1.511
C -2.501 -0.784 0.455
O -3.461 -1.222 -0.109
O -1.713 -1.466 1.293
C 1.529 0.507 -0.013
S 2.079 1.375 1.340
N 3.678 1.147 0.937
N 3.824 0.462 -0.146
C 2.640 0.078 -0.716
S 2.751 -0.851 -2.179
H -2.336 1.016 -0.675
H -2.068 -2.363 1.341
H 1.424 -0.982 -2.314

17
O=C(O[C@H](Cl)C(=O)O)c1snnc1S conformer 4, 5.6 kJ/mol
O 1.825 -0.650 -0.208
C 0.814 -0.240 0.298
O 0.048 0.737 -0.239
C 0.494 1.177 -1.501
Cl -0.454 2.600 -1.912
C 0.254 0.096 -2.549
O -0.444 -0.861 -2.381
O 0.928 0.382 -3.667
C 0.252 -0.712 1.562
S 1.008 -1.932 2.467
N -0.162 -1.896 3.644
N -1.086 -1.028 3.402
C -0.893 -0.335 2.234
S -2.058 0.872 1.766
H 1.544 1.452 -1.472
H 0.728 -0.315 -4.306
H -2.798 0.654 2.862

### O=C(O[C@H](Cl)[C@H](S)CO)[C@H]1CC[C@H](C(=O)c2cnon2)C1

1: O1-C2-O3-C4 -8°; C2-O3-C4-Cl5 -133°; O3-C4-C6-S7 58°; C4-C6-S7-H24 -65°; C4-C6-C8-O9 -57°; hydrogen bond O9-H···O1 2.02 Å | 0.0
2: O1-C2-O3-C4 -5°; C2-O3-C4-Cl5 -83°; O3-C4-C6-S7 -60°; C4-C6-S7-H24 50°; C4-C6-C8-O9 53° | 0.3
3: O1-C2-O3-C4 2°; C2-O3-C4-Cl5 -154°; O3-C4-C6-S7 -171°; C4-C6-S7-H24 -67°; C4-C6-C8-O9 -62° | 1.3
4: O1-C2-O3-C4 -3°; C2-O3-C4-Cl5 -84°; O3-C4-C6-S7 -62°; C4-C6-S7-H24 76°; C4-C6-C8-O9 60° | 2.7
5: O1-C2-O3-C4 -1°; C2-O3-C4-Cl5 -151°; O3-C4-C6-S7 -171°; C4-C6-S7-H24 -88°; C4-C6-C8-O9 80° | 7.3

### O=C(O[C@H](Cl)[C@H](S)CO)[C@H]1CC[C@@H](C(=O)c2cnon2)C1

1: O1-C2-O3-C4 2°; C2-O3-C4-Cl5 -93°; O3-C4-C6-S7 -61°; C4-C6-S7-H24 -83°; C4-C6-C8-O9 59° | 0.0
2: O1-C2-O3-C4 2°; C2-O3-C4-Cl5 -90°; O3-C4-C6-S7 -60°; C4-C6-S7-H24 -83°; C4-C6-C8-O9 60° | 0.2
3: O1-C2-O3-C4 -4°; C2-O3-C4-Cl5 -82°; O3-C4-C6-S7 57°; C4-C6-S7-H24 -74°; C4-C6-C8-O9 -54° | 4.2
4: O1-C2-O3-C4 1°; C2-O3-C4-Cl5 -93°; O3-C4-C6-S7 -61°; C4-C6-S7-H24 -81°; C4-C6-C8-O9 59° | 5.6
5: O1-C2-O3-C4 -3°; C2-O3-C4-Cl5 -148°; O3-C4-C6-S7 -173°; C4-C6-S7-H24 -64°; C4-C6-C8-O9 -170° | 6.0

### O=C(O[C@H](Cl)[C@@H](S)CO)[C@H]1CC[C@H](C(=O)c2cnon2)C1

1: O1-C2-O3-C4 -6°; C2-O3-C4-Cl5 -84°; O3-C4-C6-S7 -71°; C4-C6-S7-H24 64°; C4-C6-C8-O9 174° | 0.0
2: O1-C2-O3-C4 4°; C2-O3-C4-Cl5 -89°; O3-C4-C6-S7 -172°; C4-C6-S7-H24 -44°; C4-C6-C8-O9 -50° | 7.0
3: O1-C2-O3-C4 -3°; C2-O3-C4-Cl5 -84°; O3-C4-C6-S7 -67°; C4-C6-S7-H24 79°; C4-C6-C8-O9 -71° | 10.9
4: O1-C2-O3-C4 0°; C2-O3-C4-Cl5 -156°; O3-C4-C6-S7 52°; C4-C6-S7-H24 59°; C4-C6-C8-O9 53° | 12.6
5: O1-C2-O3-C4 -3°; C2-O3-C4-Cl5 -156°; O3-C4-C6-S7 57°; C4-C6-S7-H24 63°; C4-C6-C8-O9 52° | 13.4